# Isomers (calculated, isolated molecules, 298.15 K)

## C17H20FN3O2 (±1.4 kJ/mol)

isomer: enthalpy above the lowest of these (kJ/mol)
- CO/N=C/c1cc2ccc(F)c(C(C)(C)C)c2c(C(N)=O)c1N: 0.0
- CO/N=C\c1cc2ccc(F)c(C(C)(C)C)c2c(C(N)=O)c1N: 20.8

## C12H17N3OS3 (±1.2 kJ/mol)

- C[C@@H]1CS[C@@H]2CCCO[C@@]2(/N=N/c2scnc2S)C1: 0.0
- C[C@@H]1CS[C@@H]2CCCO[C@]2(/N=N/c2scnc2S)C1: 12.1

## C11H9NS (±2 kJ/mol)

- c1ccc2c3c(ncc2c1)CCS3: 0.0
- Sc1cccc(-c2ccccc2)n1: 23.7
- Sc1cc(-c2ccccc2)ccn1: 28.4
- Sc1ccc(-c2ccccc2)cn1: 30.9
- Sc1ccnc(-c2ccccc2)c1: 31.8
- Sc1ncccc1-c1ccccc1: 34.0
- Sc1ccc(-c2ccccc2)nc1: 36.6
- Sc1ccncc1-c1ccccc1: 40.7
- C=Cc1csc(-c2ccccc2)n1: 69.5
- C=Cc1nc(-c2ccccc2)cs1: 73.3
- C(=C\c1ccns1)/c1ccccc1: 89.9
- C(=C\c1ccsc1)/c1cccnc1: 104.6

## C7H15N3OSi (±2 kJ/mol)

- C[Si](C)(C)C[C@@](N)(C#N)C(N)=O: 0.0
- C[Si](C)(C)[C@@](N)(C#N)CC(N)=O: 0.0
- C[Si](C)(C)c1cnn(CCO)n1: 119.6
- CCOC[Si](C)(C)c1cn[nH]n1: 182.2

## C11H14NO2P (±1 kJ/mol)

- CP(C)CC(=O)/N=C/Oc1ccccc1: 0.0
- CP(C)CC(=O)/N=C\Oc1ccccc1: 10.3

## C4H6O2S (±0.7 kJ/mol)

- CC(=O)/C=C(\O)S: 0.0
- CC(=O)/C=C(/O)S: 31.0

## C13H13F (±3 kJ/mol)

- C=C[C@@H]1C[C@H]1/C=C\c1ccc(F)cc1: 0.0
- Fc1ccc(C2=C[C@@H]2C2CCC2)cc1: 114.3

## C6H11FN2 (±0.8 kJ/mol)

- CN(C)/C=C/C=N/CF: 0.0
- CN(C)/C=C/C=N\CF: 15.9
- CN(C)/C=C\C=N\CF: 21.8
- CN(C)/C=C\C=N/CF: 38.6